## Calculated effects of one substituent (gas phase, 298.15 K, ±0.5 kcal/mol)

### Loss of hydrogen from the alcohol

substituent: molecule, product, reaction enthalpy (kcal/mol)
aminomethyl: NCC(CO)CO, NCC(C=O)CO + [H][H], 15.3
hydroxymethyl: OCC(CO)CO, O=CC(CO)CO + [H][H], 15.6
4-methoxyphenyl: COc1ccc(C(CO)CO)cc1, COc1ccc(C(C=O)CO)cc1 + [H][H], 16.0
4-aminophenyl: Nc1ccc(C(CO)CO)cc1, Nc1ccc(C(C=O)CO)cc1 + [H][H], 16.0
4-methylphenyl: Cc1ccc(C(CO)CO)cc1, Cc1ccc(C(C=O)CO)cc1 + [H][H], 16.2
cyclopropyl: OCC(CO)C1CC1, O=CC(CO)C1CC1 + [H][H], 16.4
ethyl: CCC(CO)CO, CCC(C=O)CO + [H][H], 16.5
4-fluorophenyl: OCC(CO)c1ccc(F)cc1, O=CC(CO)c1ccc(F)cc1 + [H][H], 16.5
dihydroxyboryl: OCC(CO)B(O)O, O=CC(CO)B(O)O + [H][H], 16.6
4-chlorophenyl: OCC(CO)c1ccc(Cl)cc1, O=CC(CO)c1ccc(Cl)cc1 + [H][H], 16.7
cyclobutyl: OCC(CO)C1CCC1, O=CC(CO)C1CCC1 + [H][H], 16.7
isopropenyl: C=C(C)C(CO)CO, C=C(C)C(C=O)CO + [H][H], 16.7
4-(trifluoromethyl)phenyl: OCC(CO)c1ccc(C(F)(F)F)cc1, O=CC(CO)c1ccc(C(F)(F)F)cc1 + [H][H], 16.8
vinyl: C=CC(CO)CO, C=CC(C=O)CO + [H][H], 16.9
methylthio: CSC(CO)CO, CSC(C=O)CO + [H][H], 17.0
allyl: C=CCC(CO)CO, C=CCC(C=O)CO + [H][H], 17.0
4-pyridyl: OCC(CO)c1ccncc1, O=CC(CO)c1ccncc1 + [H][H], 17.0
amino: NC(CO)CO, NC(C=O)CO + [H][H], 17.3
benzyl: OCC(CO)Cc1ccccc1, O=CC(CO)Cc1ccccc1 + [H][H], 17.6
propynyl: CC#CC(CO)CO, CC#CC(C=O)CO + [H][H], 17.6
acetamido: CC(=O)NC(CO)CO, CC(=O)NC(C=O)CO + [H][H], 17.6
difluoromethyl: OCC(CO)C(F)F, O=CC(CO)C(F)F + [H][H], 17.9
methoxymethyl: COCC(CO)CO, COCC(C=O)CO + [H][H], 18.0
2-oxopropyl: CC(=O)CC(CO)CO, CC(=O)CC(C=O)CO + [H][H], 18.3
fluoromethyl: OCC(CO)CF, O=CC(CO)CF + [H][H], 18.4
carboxymethyl: O=C(O)CC(CO)CO, O=CC(CO)CC(=O)O + [H][H], 18.6
chloromethyl: OCC(CO)CCl, O=CC(CO)CCl + [H][H], 18.7
phenoxy: OCC(CO)Oc1ccccc1, O=CC(CO)Oc1ccccc1 + [H][H], 19.0
dimethylamino: CN(C)C(CO)CO, CN(C)C(C=O)CO + [H][H], 19.1
bromo: OCC(Br)CO, O=CC(Br)CO + [H][H], 19.3
cyano: N#CC(CO)CO, N#CC(C=O)CO + [H][H], 19.7
chloro: OCC(Cl)CO, O=CC(Cl)CO + [H][H], 19.9
methoxy: COC(CO)CO, COC(C=O)CO + [H][H], 20.0
acetoxy: CC(=O)OC(CO)CO, CC(=O)OC(C=O)CO + [H][H], 20.0
trifluoromethoxy: OCC(CO)OC(F)(F)F, O=CC(CO)OC(F)(F)F + [H][H], 20.3
formyl: O=CC(CO)CO, O=CC(C=O)CO + [H][H], 21.0
methoxycarbonyl: COC(=O)C(CO)CO, COC(=O)C(C=O)CO + [H][H], 21.0
fluoro: OCC(F)CO, O=CC(F)CO + [H][H], 21.0
carboxy: O=C(O)C(CO)CO, O=CC(CO)C(=O)O + [H][H], 21.3
nitro: O=[N+]([O-])C(CO)CO, O=CC(CO)[N+](=O)[O-] + [H][H], 23.5

### Proton affinity

substituent: molecule, product, proton affinity (kcal/mol)
nitro: CCc1cnccc1[N+](=O)[O-], CCc1c[nH+]ccc1[N+](=O)[O-], 213.6
cyano: CCc1cnccc1C#N, CCc1c[nH+]ccc1C#N, 215.0
trifluoromethyl: CCc1cnccc1C(F)(F)F, CCc1c[nH+]ccc1C(F)(F)F, 217.9
methylsulfonyl: CCc1cnccc1S(C)(=O)=O, CCc1c[nH+]ccc1S(C)(=O)=O, 218.1
formyl: CCc1cnccc1C=O, CCc1c[nH+]ccc1C=O, 220.0
carboxy: CCc1cnccc1C(=O)O, CCc1c[nH+]ccc1C(=O)O, 221.5
acetyl: CCc1cnccc1C(C)=O, CCc1c[nH+]ccc1C(C)=O, 222.9
fluoro: CCc1cnccc1F, CCc1c[nH+]ccc1F, 223.0
chloro: CCc1cnccc1Cl, CCc1c[nH+]ccc1Cl, 223.2
bromo: CCc1cnccc1Br, CCc1c[nH+]ccc1Br, 223.4
carbamoyl: CCc1cnccc1C(N)=O, CCc1c[nH+]ccc1C(N)=O, 223.7
methoxycarbonyl: CCc1cnccc1C(=O)OC, CCc1c[nH+]ccc1C(=O)OC, 224.0
ethynyl: C#Cc1ccncc1CC, C#Cc1cc[nH+]cc1CC, 226.0
H: CCc1cccnc1, CCc1ccc[nH+]c1, 226.3
acetoxy: CCc1cnccc1OC(C)=O, CCc1c[nH+]ccc1OC(C)=O, 228.9
mercapto: CCc1cnccc1S, CCc1c[nH+]ccc1S, 229.0
vinyl: C=Cc1ccncc1CC, C=Cc1cc[nH+]cc1CC, 229.9
hydroxy: CCc1cnccc1O, CCc1c[nH+]ccc1O, 230.3
methyl: CCc1cnccc1C, CCc1c[nH+]ccc1C, 230.5
phenyl: CCc1cnccc1-c1ccccc1, CCc1c[nH+]ccc1-c1ccccc1, 230.6
ethyl: CCc1ccncc1CC, CCc1cc[nH+]cc1CC, 231.2
hydroxymethyl: CCc1cnccc1CO, CCc1c[nH+]ccc1CO, 231.2
isopropyl: CCc1cnccc1C(C)C, CCc1c[nH+]ccc1C(C)C, 231.4
tert-butyl: CCc1cnccc1C(C)(C)C, CCc1c[nH+]ccc1C(C)(C)C, 231.6
benzyl: CCc1cnccc1Cc1ccccc1, CCc1c[nH+]ccc1Cc1ccccc1, 231.9
methylthio: CCc1cnccc1SC, CCc1c[nH+]ccc1SC, 232.2
aminomethyl: CCc1cnccc1CN, CCc1c[nH+]ccc1CN, 232.2
cyclopropyl: CCc1cnccc1C1CC1, CCc1c[nH+]ccc1C1CC1, 232.8
methoxy: CCc1cnccc1OC, CCc1c[nH+]ccc1OC, 233.5
acetamido: CCc1cnccc1NC(C)=O, CCc1c[nH+]ccc1NC(C)=O, 234.0
amino: CCc1cnccc1N, CCc1c[nH+]ccc1N, 238.4
dimethylamino: CCc1cnccc1N(C)C, CCc1c[nH+]ccc1N(C)C, 239.6